Bonds broken and formed (calculated, gas phase, 298.15 K, bond dissociation enthalpies in kJ/mol, from a machine-learned potential, ±2 kJ/mol)

OCc1cscn1 + hydrogen peroxide, OO -> Oc1cscn1 + OCO: ΔH -255 kJ/mol
  broken: C-C in OCc1cscn1 431, O-O in hydrogen peroxide, OO 210
  formed: C-O in Oc1cscn1 483, C-O in OCO 413

OCc1nc(Br)cs1 + methane, C -> ethanol, CCO + Brc1cscn1: ΔH 27 kJ/mol
  broken: C-C in OCc1nc(Br)cs1 423, C-H in methane, C 438
  formed: C-C in ethanol, CCO 364, C-H in Brc1cscn1 470